## Reaction thermochemistry, computed (isolated molecules, 298.15 K, machine-learned potential, ±0.5 kcal/mol)

reaction	type	ΔH (kcal/mol)	Gibbs energy of reaction (kcal/mol)
C#CC1CC1N(C)C + methane (C) → acetylene (C#C) + CC1CC1N(C)C	exchange of groups with methane	7.7	7.7
C#CC1CC1N(C)C + hydrogen ([H][H]) → C#CC(C)CN(C)C	opening of the three-membered ring with hydrogen	-33.3	-25.4
C#CC1CC1N(C)C + chlorine (ClCl) → C#CC1C(Cl)C1N(C)C + hydrogen chloride (Cl)	chlorination of a saturated carbon	-26.6	-26.1
C#CC1CC1N(C)C + chlorine (ClCl) → C#CC1(Cl)CC1N(C)C + hydrogen chloride (Cl)	chlorination of a saturated carbon	-25.3	-24.7
C#CC1CC1N(C)C + hydrogen ([H][H]) → C=CC1CC1N(C)C	hydrogenation of the C#C bond to C=C	-40.6	-31.8
C#CC1CC1N(C)C + hydrogen ([H][H]) → C#CCCCN(C)C	opening of the three-membered ring with hydrogen	-32.7	-24.8